# Enthalpies of homolysis of COC(=O)C(C(C)=O)c1cc(Oc2nnon2)cc(N)c1F, calculated (gas phase, 298.15 K, some bonds left out, ±3 kJ/mol)

{"bond": "C-O", "radicals_formed": "[CH3] + CC(=O)C(C([O])=O)c1cc(Oc2nnon2)cc(N)c1F", "enthalpy_of_homolysis_kj_per_mol": 376}
{"bond": "C-O", "radicals_formed": "C[O] + CC(=O)C([C]=O)c1cc(Oc2nnon2)cc(N)c1F", "enthalpy_of_homolysis_kj_per_mol": 421}
{"bond": "C-C", "radicals_formed": "CO[C]=O + CC(=O)[CH]c1cc(Oc2nnon2)cc(N)c1F", "enthalpy_of_homolysis_kj_per_mol": 313}
{"bond": "C-C", "radicals_formed": "COC(=O)[CH]c1cc(Oc2nnon2)cc(N)c1F + C[C]=O", "enthalpy_of_homolysis_kj_per_mol": 275}
{"bond": "C-C", "radicals_formed": "COC(=O)C([C]=O)c1cc(Oc2nnon2)cc(N)c1F + [CH3]", "enthalpy_of_homolysis_kj_per_mol": 361}
{"bond": "C-C", "radicals_formed": "COC(=O)[CH]C(C)=O + Nc1cc(Oc2nnon2)c[c]c1F", "enthalpy_of_homolysis_kj_per_mol": 402}
{"bond": "C-O", "radicals_formed": "COC(=O)C(C(C)=O)c1cc([O])cc(N)c1F + [c]1nnon1", "enthalpy_of_homolysis_kj_per_mol": 369}
{"bond": "C-N", "radicals_formed": "COC(=O)C(C(C)=O)c1cc(Oc2nnon2)c[c]c1F + [NH2]", "enthalpy_of_homolysis_kj_per_mol": 448}
{"bond": "C-F", "radicals_formed": "COC(=O)C(C(C)=O)c1[c]c(N)cc(Oc2nnon2)c1 + [F]", "enthalpy_of_homolysis_kj_per_mol": 531}
{"bond": "C-H", "radicals_formed": "[CH2]OC(=O)C(C(C)=O)c1cc(Oc2nnon2)cc(N)c1F + [H]", "enthalpy_of_homolysis_kj_per_mol": 420}
{"bond": "C-H", "radicals_formed": "COC(=O)[C](C(C)=O)c1cc(Oc2nnon2)cc(N)c1F + [H]", "enthalpy_of_homolysis_kj_per_mol": 370}
{"bond": "C-H", "radicals_formed": "[CH2]C(=O)C(C(=O)OC)c1cc(Oc2nnon2)cc(N)c1F + [H]", "enthalpy_of_homolysis_kj_per_mol": 406}
{"bond": "C-H", "radicals_formed": "COC(=O)C(C(C)=O)c1[c]c(Oc2nnon2)cc(N)c1F + [H]", "enthalpy_of_homolysis_kj_per_mol": 480}
{"bond": "C-H", "radicals_formed": "COC(=O)C(C(C)=O)c1cc(Oc2nnon2)[c]c(N)c1F + [H]", "enthalpy_of_homolysis_kj_per_mol": 485}
{"bond": "N-H", "radicals_formed": "COC(=O)C(C(C)=O)c1cc(Oc2nnon2)cc([NH])c1F + [H]", "enthalpy_of_homolysis_kj_per_mol": 388}